# Bond dissociation enthalpies of FC(F)(F)C1C=CC2=CC=CC21 (computed, gas phase, 298.15 K, ±2 kJ/mol)

bond  radicals formed                  bond dissociation enthalpy (kJ/mol)
C-F   [F] + F[C](F)C1C=CC2=CC=CC21     533
C-H   FC(F)(F)C1C=CC2=CC=[C]C21 + [H]  486
C-H   FC(F)(F)C1C=CC2=[C]C=CC21 + [H]  484
C-H   FC(F)(F)C1[C]=CC2=CC=CC21 + [H]  483
C-H   FC(F)(F)C1C=[C]C2=CC=CC21 + [H]  482
C-H   FC(F)(F)C1C=CC2=C[C]=CC21 + [H]  481
C-H   FC(F)(F)[C]1C=CC2=CC=CC12 + [H]  342
C-C   F[C](F)F + [CH]1C=CC2=CC=CC12    340
C-H   FC(F)(F)C1C=CC2=CC=C[C]21 + [H]  311